Calculated enthalpies of homolysis of C=CC(OC=CN)N(C)C (gas phase, 298.15 K, ±0.5 kcal/mol)

bond  radicals formed             enthalpy of homolysis (kcal/mol)
C-C   [CH]=C + CN(C)[CH]OC=CN     96.8
C-O   C=C[CH]N(C)C + NC=C[O]      33.5
C-O   C=CC([O])N(C)C + [CH]=CN    100.1
C-N   [CH]=COC(C=C)N(C)C + [NH2]  103.6
C-N   C=C[CH]OC=CN + C[N]C        66.2
C-N   C=CC([N]C)OC=CN + [CH3]     81.2
C-H   [CH]=CC(OC=CN)N(C)C + [H]   111.4
C-H   C=[C]C(OC=CN)N(C)C + [H]    109.3
C-H   C=C[C](OC=CN)N(C)C + [H]    82.2
C-H   C=CC(O[C]=CN)N(C)C + [H]    110.3
C-H   C=CC(OC=[C]N)N(C)C + [H]    107.0
N-H   C=CC(OC=C[NH])N(C)C + [H]   83.5
C-H   [CH2]N(C)C(C=C)OC=CN + [H]  93.9